Acidities (calculated, gas phase, 298.15 K, machine-learned potential, ±1.9 kJ/mol)

**CC(=O)NCC(C)CS**

{"ion_formed": "CC(=O)NCC(C)C[S-]", "atom": "S", "deprotonation_enthalpy_kj_per_mol": 1425.3}
{"ion_formed": "CC(=O)[N-]CC(C)CS", "atom": "N", "deprotonation_enthalpy_kj_per_mol": 1471.6}
{"ion_formed": "[CH2-]C(=O)NCC(C)CS", "atom": "C", "deprotonation_enthalpy_kj_per_mol": 1540.7}

**O=C(CC1CC1)SCF**

{"ion_formed": "O=C([CH-]C1CC1)SCF", "atom": "C", "deprotonation_enthalpy_kj_per_mol": 1473.1}

**NC(N)C(=O)OCS**

{"ion_formed": "NC(N)C(=O)OC[S-]", "atom": "S", "deprotonation_enthalpy_kj_per_mol": 1424.5}
{"ion_formed": "N[C-](N)C(=O)OCS", "atom": "C", "deprotonation_enthalpy_kj_per_mol": 1528.1}
{"ion_formed": "[NH-]C(N)C(=O)OCS", "atom": "N", "deprotonation_enthalpy_kj_per_mol": 1579.5}

**O=C(F)CC1CCC1**

{"ion_formed": "O=C(F)[CH-]C1CCC1", "atom": "C", "deprotonation_enthalpy_kj_per_mol": 1498.4}

**CC#CC(O)CC=O**

{"ion_formed": "CC#CC(O)[CH-]C=O", "atom": "C", "deprotonation_enthalpy_kj_per_mol": 1477.3}
{"ion_formed": "CC#CC([O-])CC=O", "atom": "O", "deprotonation_enthalpy_kj_per_mol": 1516.8}

**CSCC#CCN**

{"ion_formed": "CSCC#CC[NH-]", "atom": "N", "deprotonation_enthalpy_kj_per_mol": 1622.1}

**CCc1cnc[nH]1**

{"ion_formed": "CCc1cnc[n-]1", "atom": "N", "deprotonation_enthalpy_kj_per_mol": 1460.5}

**COCC(C)N**

{"ion_formed": "COCC(C)[NH-]", "atom": "N", "deprotonation_enthalpy_kj_per_mol": 1649.0}

**ON=CCC1CCCC1**

{"ion_formed": "[O-]N=CCC1CCCC1", "atom": "O", "deprotonation_enthalpy_kj_per_mol": 1517.2}

**CC(=O)C(=O)CC=O**

{"ion_formed": "CC(=O)C(=O)[CH-]C=O", "atom": "C", "deprotonation_enthalpy_kj_per_mol": 1377.6}
{"ion_formed": "[CH2-]C(=O)C(=O)CC=O", "atom": "C", "deprotonation_enthalpy_kj_per_mol": 1448.3}